Isomers (calculated, isolated molecules, 298.15 K)

C14H23NOS3 (±1.2 kJ/mol)

isomer,ΔH relative to the lowest isomer listed (kJ/mol)
CC(=O)N[C@@H]1CCC[C@@H](S[C@]23CCS[C@H]2CCS3)C1,0.0
CC(=O)N[C@@H]1CCC[C@H](S[C@@]23CCS[C@@H]2CCS3)C1,2.8
CC(=O)N[C@@H]1CCC[C@H](S[C@@]23CCS[C@H]2CCS3)C1,35.6
CC(=O)N[C@@H]1CCC[C@@H](S[C@@]23CCS[C@H]2CCS3)C1,37.3

C6H13BO5S2 (±1 kJ/mol)

isomer,ΔH relative to the lowest isomer listed (kJ/mol)
CO[C@@H]1C[C@](B(O)O)(S(C)(=O)=O)CS1,0.0
CO[C@@H]1C[C@@](B(O)O)(S(C)(=O)=O)CS1,9.4

C13H16O2 (±1 kJ/mol)

isomer,ΔH relative to the lowest isomer listed (kJ/mol)
O=C(O)[C@@H]1CCC[C@H](c2ccccc2)C1,0.0
O=C(O)[C@@H]1CCC[C@@H](c2ccccc2)C1,2.0

C10H12ClNO (±1 kJ/mol)

isomer,ΔH relative to the lowest isomer listed (kJ/mol)
Nc1ccc([C@@H](O)/C=C/CCl)cc1,0.0
Nc1ccc([C@@H](O)/C=C\CCl)cc1,8.3

C12H22BClN2O7S (±1.4 kJ/mol)

isomer,ΔH relative to the lowest isomer listed (kJ/mol)
COC[C@@]1(NC(=O)[C@@]2(B(O)O)CCO[C@@H](S(N)(=O)=O)C2)[C@H](Cl)[C@@H]1C,0.0
COC[C@@]1(NC(=O)[C@]2(B(O)O)CCO[C@@H](S(N)(=O)=O)C2)[C@@H](C)[C@@H]1Cl,2.1
COC[C@@]1(NC(=O)[C@@]2(B(O)O)CCO[C@H](S(N)(=O)=O)C2)[C@H](Cl)[C@@H]1C,17.9

C7H9NOS (±1.9 kJ/mol)

isomer,ΔH relative to the lowest isomer listed (kJ/mol)
COC(=N)Cc1cccs1,0.0
C=C[C@@H](CC(C)=O)SC#N,53.1
NCCC(=S)c1ccco1,57.9
CC/C(=N\O)c1cccs1,101.2
C=C[C@@H](O)S/C=C\CC#N,112.4
OC[C@@H]1CN1c1cccs1,118.2
C=C(CO/C=C/C#N)SC,133.4
CS[C@@H]1CN1c1ccco1,155.4
C[S@@](=O)[C@H]1C[C@@H]1/C=C/C#N,172.9
c1csc(N2CCCO2)c1,173.5
C[S@@](=O)/C=C(/C#N)C1CC1,196.0
CO[N@@]1C[C@@H]1c1cccs1,254.3

C15H24N2O3 (±1.3 kJ/mol)

isomer,ΔH relative to the lowest isomer listed (kJ/mol)
C=C[C@@H]1C[C@@H]1CC(=O)N1C[C@@H](O)[C@@H]2CCCC[C@@]21NO,0.0
C=C[C@@H]1C[C@@H]1CC(=O)N1C[C@H](O)[C@@H]2CCCC[C@]21NO,3.1
C=C[C@@H]1C[C@@H]1CC(=O)N1C[C@H](O)[C@@H]2CCCC[C@@]21NO,4.2
C=C[C@@H]1C[C@@H]1CC(=O)N1C[C@H](O)[C@H]2CCCC[C@@]21NO,15.8

C13H15NO2 (±3 kJ/mol)

isomer,ΔH relative to the lowest isomer listed (kJ/mol)
COc1ccc2ccc(CN)c(CO)c2c1,0.0
O=C(O[C@@H]1C[C@H]2CC[C@H]2N1)c1ccccc1,2.8
COc1cccc2c1[C@@](C#N)(OC)CCC2,71.4
OCc1ccccc1CCCc1ccno1,116.6
C#C[C@@](O)(c1ccccc1)[C@H]1CCOCN1,180.8